Deprotonation enthalpies, computed (isolated molecules, 298.15 K, machine-learned potential, ±2 kJ/mol)

C=CC=CC1(CC)CCNCOC1

ion formed: atom, deprotonation enthalpy (kJ/mol)
C=CC=CC1(CC)CC[N-]COC1: N, 1576.3

C=CCC(=NO)c1ccc(OC)o1

C=CCC(=N[O-])c1ccc(OC)o1: O, 1484.7